## Reaction enthalpies from bond strengths, computed (gas phase, 298.15 K, bond dissociation enthalpies in kcal/mol, machine-learned potential, ±0.6 kcal/mol)

CC(=O)Nc1cccc(CCC(=O)O)c1 + hydrogen chloride, Cl -> CC(=O)Nc1cccc(Cl)c1 + propionic acid, CCC(=O)O; broken C-C in CC(=O)Nc1cccc(CCC(=O)O)c1 103.5, Cl-H in hydrogen chloride, Cl 103.0; formed C-Cl in CC(=O)Nc1cccc(Cl)c1 96.7, C-H in propionic acid, CCC(=O)O 101.9; ΔH 206.5 - 198.6 = 7.9 kcal/mol

CC(=O)Nc1cccc(CCC(C)(C)C)c1 + chlorine, ClCl -> CC(C)(C)Cl + CC(=O)Nc1cccc(CCCl)c1; broken C-C in CC(=O)Nc1cccc(CCC(C)(C)C)c1 86.7, Cl-Cl in chlorine, ClCl 57.8; formed C-Cl in CC(C)(C)Cl 85.4, C-Cl in CC(=O)Nc1cccc(CCCl)c1 85.6; ΔH 144.5 - 171.0 = -26.5 kcal/mol

CC(=O)Nc1cccc(CCS)c1 + hydrogen fluoride, F -> CC(=O)F + Nc1cccc(CCS)c1; broken C-N in CC(=O)Nc1cccc(CCS)c1 83.3, F-H in hydrogen fluoride, F 136.3; formed C-F in CC(=O)F 121.7, N-H in Nc1cccc(CCS)c1 91.1; ΔH 219.6 - 212.8 = 6.8 kcal/mol